**Calculated isomers of C9H4BrF2N5O2S (isolated molecules, 298.15 K, from a machine-learned potential, ±0.3 kcal/mol)**

isomer	ΔH relative to the lowest isomer listed (kcal/mol)
N#CC(F)(F)c1nnc(CO/C=N\c2cnc(Br)s2)o1	3.8
N#CC(F)(F)c1nnc(CO/C=N/c2cnc(Br)s2)o1	0.0